Bonds broken and formed, calculated (gas phase, 298.15 K, bond dissociation enthalpies in kJ/mol, machine-learned potential, ±2 kJ/mol)

CCc1ccc(CN)nn1 + F → NF + CCc1ccc(C)nn1: ΔH 210 kJ/mol
  broken: N-C in CCc1ccc(CN)nn1 316, F-H in F 570
  formed: N-F in NF 292, C-H in CCc1ccc(C)nn1 384